A distorted molecule, calculated positions (Å), displacements from the relaxed shape (Å), forces (eV/Å, ±0.009) and work on the way back, half of force times distance (eV). Atoms in the order of the SMILES, hydrogens last

**O[C@@H]1C=CCC[C@@H]1Oc1ccccc1**

atom	x (Å)	y (Å)	z (Å)	dx (Å)	dy (Å)	dz (Å)	Fx (eV/Å)	Fy (eV/Å)	Fz (eV/Å)	work (eV)
O1	1.999	-2.300	0.377	-0.081	0.038	-0.054	2.682	-4.079	10.159	0.460
C2	0.867	-2.132	1.095	-0.018	-0.035	-0.053	-2.491	1.274	1.618	0.043
C3	-0.332	-3.079	0.730	-0.113	-0.057	0.019	3.743	2.268	0.410	0.272
C4	-1.530	-2.619	0.492	-0.038	0.023	-0.091	-1.628	1.401	1.311	0.013
C5	-2.144	-1.222	0.883	-0.181	0.025	0.014	24.844	1.166	-14.213	2.333
C6	-0.824	-0.512	1.648	0.094	-0.072	0.014	-7.503	3.892	-5.390	0.530
C7	0.410	-0.685	1.083	-0.054	-0.048	0.052	2.922	-1.973	-4.830	0.157
O8	0.321	-0.401	-0.502	-0.144	-0.041	-0.131	0.690	0.376	3.191	0.266
C9	0.474	0.909	-0.748	-0.009	-0.026	0.045	-0.557	2.141	-1.607	0.061
C10	0.626	1.992	0.088	0.072	-0.054	0.044	-1.094	0.667	-3.907	0.143
C11	0.493	3.376	-0.559	-0.092	0.053	-0.042	1.800	-1.714	12.941	0.400
C12	0.585	3.476	-1.762	0.039	-0.025	0.130	-0.956	1.355	-11.214	0.764
C13	0.488	2.236	-2.609	0.016	-0.147	0.111	3.265	33.456	-14.365	3.230
C14	0.370	1.234	-2.267	-0.070	0.125	-0.089	-2.403	-34.210	13.787	2.668
H15	1.925	-2.072	-0.413	-0.020	-0.102	0.035	-1.405	3.267	-10.727	0.340
H16	1.105	-2.149	2.170	-0.027	0.141	-0.025	0.282	-1.139	-0.176	0.082
H17	0.125	-4.007	0.525	0.043	0.031	0.035	-0.561	-1.445	-0.404	0.042
H18	-2.235	-3.323	0.232	-0.007	0.036	-0.010	-1.608	-1.482	-0.937	0.016
H19	-2.750	-1.340	1.379	0.143	-0.062	-0.059	-19.679	-3.071	15.468	1.768
H20	-2.188	-0.739	-0.030	0.010	0.011	0.045	-1.150	1.302	-1.429	0.031
H21	-0.928	-0.753	2.562	-0.052	0.023	-0.110	-0.129	-1.940	6.718	0.388
H22	-1.123	0.565	1.585	0.066	-0.050	-0.060	0.433	-0.584	0.328	-0.019
H23	1.136	-0.059	1.551	-0.084	-0.042	0.032	0.897	0.568	-0.360	0.055
H24	0.622	1.919	1.098	0.036	-0.020	-0.019	0.127	-0.113	2.818	0.023
H25	0.671	4.236	0.204	0.030	0.056	0.066	-0.864	-1.398	-1.579	0.104
H26	0.437	4.459	-2.277	-0.133	-0.035	0.038	0.608	-1.042	0.344	0.016
H27	0.476	2.541	-3.778	0.034	0.038	0.015	0.121	-0.811	2.520	-0.006
H28	0.380	0.177	-2.699	-0.004	-0.054	0.106	-0.385	1.871	-0.478	0.075

Sum of the work: 14.259 eV. Energy above the relaxed shape: 11.887 eV